Conformers of C#C[C@@H]1CC[C@@H](P(C)C)[C@H]2SCOC[C@H]21, computed (gas phase, atoms numbered as in the SMILES, hydrogens last, machine-learned potential, ±0.4 kJ/mol)

| conformer | shape | relative energy (kJ/mol) |
| --- | --- | --- |
| 1 | C5-C6-P7-C8 -78°; C2 on C3 equatorial; P7 on C6 equatorial; S11 on C10 axial; C14 on C15 equatorial; C6 on C10 equatorial; C3 on C15 axial | 0.0 |
| 2 | C5-C6-P7-C8 -69°; C2 on C3 equatorial; P7 on C6 equatorial; S11 on C10 axial; C14 on C15 equatorial; C6 on C10 equatorial; C3 on C15 axial | 3.2 |
| 3 | C5-C6-P7-C8 57°; C2 on C3 equatorial; P7 on C6 equatorial; S11 on C10 axial; C14 on C15 equatorial; C6 on C10 equatorial; C3 on C15 axial | 8.6 |
| 4 | C5-C6-P7-C8 -179° | 19.9 |
| 5 | C5-C6-P7-C8 57° | 29.0 |